Deprotonation enthalpy by substituent, calculated (isolated molecules, 298.15 K, from a machine-learned potential, ±0.02 eV):

| substituent | molecule | product | deprotonation enthalpy (eV) |
| --- | --- | --- | --- |
| cyano | COCOC(=O)C(N)C#N | COCOC(=O)C([NH-])C#N | 15.871 |
| acetamido | COCOC(=O)C(N)NC(C)=O | COCOC(=O)C([NH-])NC(C)=O | 16.039 |
| carbamoyl | COCOC(=O)C(N)C(N)=O | COCOC(=O)C([NH-])C(N)=O | 16.046 |
| trifluoromethyl | COCOC(=O)C(N)C(F)(F)F | COCOC(=O)C([NH-])C(F)(F)F | 16.053 |
| formyl | COCOC(=O)C(N)C=O | COCOC(=O)C([NH-])C=O | 16.107 |
| hydroxy | COCOC(=O)C(N)O | COCOC(=O)C([NH-])O | 16.134 |
| hydroxymethyl | COCOC(=O)C(N)CO | COCOC(=O)C([NH-])CO | 16.173 |
| acetyl | COCOC(=O)C(N)C(C)=O | COCOC(=O)C([NH-])C(C)=O | 16.197 |
| methoxy | COCOC(=O)C(N)OC | COCOC(=O)C([NH-])OC | 16.209 |
| ethynyl | C#CC(N)C(=O)OCOC | C#CC([NH-])C(=O)OCOC | 16.295 |
| methoxycarbonyl | COCOC(=O)C(N)C(=O)OC | COCOC(=O)C([NH-])C(=O)OC | 16.317 |
| amino | COCOC(=O)C(N)N | COCOC(=O)C([NH-])N | 16.326 |
| aminomethyl | COCOC(=O)C(N)CN | COCOC(=O)C([NH-])CN | 16.348 |
| dimethylamino | COCOC(=O)C(N)N(C)C | COCOC(=O)C([NH-])N(C)C | 16.350 |
| benzyl | COCOC(=O)C(N)Cc1ccccc1 | COCOC(=O)C([NH-])Cc1ccccc1 | 16.414 |
| tert-butyl | COCOC(=O)C(N)C(C)(C)C | COCOC(=O)C([NH-])C(C)(C)C | 16.437 |
| phenyl | COCOC(=O)C(N)c1ccccc1 | COCOC(=O)C([NH-])c1ccccc1 | 16.466 |
| isopropyl | COCOC(=O)C(N)C(C)C | COCOC(=O)C([NH-])C(C)C | 16.483 |
| vinyl | C=CC(N)C(=O)OCOC | C=CC([NH-])C(=O)OCOC | 16.502 |
| ethyl | CCC(N)C(=O)OCOC | CCC([NH-])C(=O)OCOC | 16.532 |
| methyl | COCOC(=O)C(C)N | COCOC(=O)C(C)[NH-] | 16.569 |
| cyclopropyl | COCOC(=O)C(N)C1CC1 | COCOC(=O)C([NH-])C1CC1 | 16.645 |
| H | COCOC(=O)CN | COCOC(=O)C[NH-] | 16.667 |